Calculated reaction enthalpies from bond strengths (gas phase, 298.15 K, bond dissociation enthalpies in kcal/mol, ±0.5 kcal/mol)

CC(=O)CCCNC(C)=O + hydrogen chloride (Cl) -> acetyl chloride (CC(=O)Cl) + CCCNC(C)=O: ΔH 3.5 kcal/mol
  broken: C-C in CC(=O)CCCNC(C)=O 86.1, Cl-H in hydrogen chloride (Cl) 103.0
  formed: C-Cl in acetyl chloride (CC(=O)Cl) 84.2, C-H in CCCNC(C)=O 101.4

CC(=O)CCCS(C)(=O)=O + hydrogen peroxide (OO) -> CC(=O)CCO + CS(=O)(=O)CO: ΔH -48.2 kcal/mol
  broken: C-C in CC(=O)CCCS(C)(=O)=O 95.1, O-O in hydrogen peroxide (OO) 50.1
  formed: C-O in CC(=O)CCO 96.3, C-O in CS(=O)(=O)CO 97.1